# Computed conformers (isolated molecules, atoms numbered as in the SMILES, hydrogens last, ±0.004 eV)

## CC(=O)N[C@H]1C[C@](O)(/N=N/c2cnoc2)[C@@]2(C=O)NCS[C@H]12

| conformer | shape | relative energy (eV) |
| --- | --- | --- |
| 1 | C1-C2-N4-C5 -178°; C2-N4-C5-C6 -53°; C6-C7-O8-H30 18°; C6-C7-N9-N10 123°; N9-N10-C11-C12 1°; hydrogen bond O8-H···O3 1.80 Å | 0.000 |
| 2 | C1-C2-N4-C5 177°; C2-N4-C5-C6 71°; C6-C7-O8-H30 -172°; C6-C7-N9-N10 142°; N9-N10-C11-C12 -2°; hydrogen bond N19-H···O18 2.10 Å | 0.035 |
| 3 | C1-C2-N4-C5 -179°; C2-N4-C5-C6 -54°; C6-C7-O8-H30 18°; C6-C7-N9-N10 -31°; N9-N10-C11-C12 -2°; hydrogen bond O8-H···O3 1.79 Å | 0.054 |
| 4 | C1-C2-N4-C5 -178°; C2-N4-C5-C6 -59°; C6-C7-O8-H30 -130°; C6-C7-N9-N10 128°; N9-N10-C11-C12 0°; hydrogen bond O8-H···N10 1.90 Å | 0.133 |
| 5 | C1-C2-N4-C5 -179°; C2-N4-C5-C6 -54°; C6-C7-O8-H30 19°; C6-C7-N9-N10 128°; N9-N10-C11-C12 171°; hydrogen bond O8-H···O3 1.82 Å | 0.187 |

## CC(=O)N[C@H]1C[C@@](O)(/N=N/c2cnoc2)[C@@]2(C=O)NCS[C@H]12

| conformer | shape | relative energy (eV) |
| --- | --- | --- |
| 1 | C1-C2-N4-C5 173°; C2-N4-C5-C6 71°; C6-C7-O8-H30 139°; C6-C7-N9-N10 -133°; N9-N10-C11-C12 2°; hydrogen bond O8-H···N10 1.93 Å; hydrogen bond N19-H···O18 2.09 Å | 0.000 |
| 2 | C1-C2-N4-C5 -176°; C2-N4-C5-C6 -58°; C6-C7-O8-H30 113°; C6-C7-N9-N10 -114°; N9-N10-C11-C12 -13°; hydrogen bond O8-H···N10 1.94 Å | 0.018 |
| 3 | C1-C2-N4-C5 173°; C2-N4-C5-C6 70°; C6-C7-O8-H30 137°; C6-C7-N9-N10 -131°; N9-N10-C11-C12 -175°; hydrogen bond O8-H···N10 1.93 Å; hydrogen bond N19-H···O18 2.09 Å | 0.068 |
| 4 | C1-C2-N4-C5 172°; C2-N4-C5-C6 70°; C6-C7-O8-H30 147°; C6-C7-N9-N10 -133°; N9-N10-C11-C12 -2°; hydrogen bond O8-H···N10 2.00 Å | 0.119 |